Conformers, computed (gas phase, atoms numbered as in the SMILES, hydrogens last, ±0.1 kcal/mol)

C#C[C@H](C=C)OC/C=C\C(F)(F)F:

conformer,shape,relative energy (kcal/mol)
1,C2-C3-C4-C5 2°; C2-C3-O6-C7 61°; C3-O6-C7-C8 -180°; O6-C7-C8-C9 -149°; C8-C9-C10-F11 -165°,0.00
2,C2-C3-C4-C5 5°; C2-C3-O6-C7 -66°; C3-O6-C7-C8 -179°; O6-C7-C8-C9 151°; C8-C9-C10-F11 44°,0.05
3,C2-C3-C4-C5 5°; C2-C3-O6-C7 -65°; C3-O6-C7-C8 -178°; O6-C7-C8-C9 -159°; C8-C9-C10-F11 -153°,0.19
4,C2-C3-C4-C5 -140°; C2-C3-O6-C7 51°; C3-O6-C7-C8 169°; O6-C7-C8-C9 -140°; C8-C9-C10-F11 67°,0.97
5,C2-C3-C4-C5 -141°; C2-C3-O6-C7 51°; C3-O6-C7-C8 176°; O6-C7-C8-C9 -148°; C8-C9-C10-F11 -164°,1.04

FC(F)(F)[C@H]1CCCC[C@@H]1C1CC1:

conformer,shape,relative energy (kcal/mol)
1,F1-C2-C5-C6 -73°; C9-C10-C11-C12 73°; C2 on C5 equatorial; C11 on C10 equatorial,0.00
2,F1-C2-C5-C6 -65°; C9-C10-C11-C12 153°; C2 on C5 axial; C11 on C10 axial,1.22
3,F1-C2-C5-C6 45°; C9-C10-C11-C12 -55°; C2 on C5 equatorial; C11 on C10 equatorial,1.86
4,F1-C2-C5-C6 173°; C9-C10-C11-C12 153°,4.27
5,F1-C2-C5-C6 -61°; C9-C10-C11-C12 144°,5.50